Computed conformers (gas phase, atoms numbered as in the SMILES, hydrogens last, ±0.004 eV)

**C=CCCOCCO**

conformer,shape,energy above the lowest (eV)
1,C1-C2-C3-C4 116°; C2-C3-C4-O5 176°; C3-C4-O5-C6 179°; C4-O5-C6-C7 -176°; O5-C6-C7-O8 61°,0.000
2,C1-C2-C3-C4 -121°; C2-C3-C4-O5 66°; C3-C4-O5-C6 -179°; C4-O5-C6-C7 -174°; O5-C6-C7-O8 61°,0.015
3,C1-C2-C3-C4 -126°; C2-C3-C4-O5 53°; C3-C4-O5-C6 66°; C4-O5-C6-C7 168°; O5-C6-C7-O8 -60°,0.032
4,C1-C2-C3-C4 4°; C2-C3-C4-O5 -70°; C3-C4-O5-C6 -179°; C4-O5-C6-C7 176°; O5-C6-C7-O8 -60°,0.034
5,C1-C2-C3-C4 -116°; C2-C3-C4-O5 -172°; C3-C4-O5-C6 -71°; C4-O5-C6-C7 -165°; O5-C6-C7-O8 60°,0.036

**C=CCCOCCc1ccccc1**

conformer,shape,energy above the lowest (eV)
1,C1-C2-C3-C4 -117°; C2-C3-C4-O5 -177°; C3-C4-O5-C6 -180°; C4-O5-C6-C7 179°; O5-C6-C7-C8 180°,0.000
2,C1-C2-C3-C4 -122°; C2-C3-C4-O5 63°; C3-C4-O5-C6 -178°; C4-O5-C6-C7 172°; O5-C6-C7-C8 -71°,0.002
3,C1-C2-C3-C4 -117°; C2-C3-C4-O5 -175°; C3-C4-O5-C6 -180°; C4-O5-C6-C7 -175°; O5-C6-C7-C8 67°,0.006
4,C1-C2-C3-C4 -118°; C2-C3-C4-O5 -55°; C3-C4-O5-C6 -77°; C4-O5-C6-C7 167°; O5-C6-C7-C8 -64°,0.013
5,C1-C2-C3-C4 0°; C2-C3-C4-O5 180°; C3-C4-O5-C6 180°; C4-O5-C6-C7 -180°; O5-C6-C7-C8 180°,0.021